Geometry (computed, gas phase, Å, at the energy minimum):

35
C13H19FOS
C 1.529 -3.200 1.626
H 1.944 2.457 0.763
H 1.074 -0.434 3.546
C 2.126 0.350 1.132
C -0.731 -0.083 -3.289
C 1.270 -0.858 1.466
H -3.108 1.655 -1.598
H -1.904 -1.231 -4.731
H 0.938 -3.317 0.712
C -0.460 0.654 2.476
C 0.408 -0.584 2.692
H 2.313 -3.952 1.642
F -2.574 -0.171 -0.993
H -0.236 2.743 1.958
C -0.264 1.318 -1.259
H -1.697 0.478 -5.149
H 2.807 0.530 1.968
H 0.616 -1.081 0.612
S -3.396 0.187 -3.471
H -0.671 -0.977 -2.669
C -1.138 1.098 -2.405
O 2.164 -1.942 1.658
C -2.578 0.793 -1.992
C 1.275 1.607 0.907
C -1.834 -0.224 -4.328
C 0.449 1.471 -0.297
H -1.055 0.854 3.368
H 1.050 2.104 2.979
H -0.222 -1.446 2.914
H 0.875 -3.356 2.487
H -1.173 2.002 -3.021
C 0.393 1.870 2.137
H -1.162 0.469 1.659
H 2.730 0.132 0.252
H 0.240 0.083 -3.753
SMILES: CO[C@H]1CCC[C@H](C#C[C@H]2CCS[C@H]2F)C1

43
C16H22N2O3
C -0.184 -0.191 -2.418
C 4.621 -1.763 2.295
C 2.978 -1.184 0.680
N -2.643 1.885 -0.621
H -0.568 -1.793 -3.793
H -0.139 2.750 -0.906
C 1.032 0.198 1.155
C 0.187 1.353 0.649
H -5.066 3.141 0.977
H 3.782 -1.300 -0.056
H -3.032 -1.549 -3.628
H 4.251 -2.757 2.558
C -3.897 2.438 -0.646
H 1.339 0.465 2.172
C 0.949 -2.253 1.676
C -0.723 0.796 -1.596
H 0.892 -0.288 -2.470
C -2.944 0.071 -2.242
H 2.777 0.754 0.264
C -4.152 3.429 0.465
H 1.313 -2.099 2.694
H 1.776 -2.653 -0.275
H -2.045 2.177 0.139
C -2.120 0.918 -1.497
C 0.195 1.716 -0.824
N 2.174 -0.061 0.277
C 2.131 -2.445 0.737
H -0.680 -0.836 1.923
H -4.013 0.186 -2.174
H 5.343 -1.863 1.478
H -0.293 -1.234 0.246
H 2.747 -3.289 1.043
C 0.137 -1.044 1.233
O 3.576 -0.884 1.942
H 5.120 -1.335 3.159
C -2.382 -0.899 -3.061
C -1.002 -1.039 -3.152
H 0.321 -3.144 1.683
H 1.198 1.625 -1.231
H -3.336 3.489 1.182
O -4.742 2.181 -1.482
O -0.561 1.924 1.422
H -4.315 4.408 0.020
SMILES: CO[C@H]1CCC[C@H](C(=O)Cc2ccccc2NC(C)=O)N1

25
C8H14F2O
H -2.073 -1.137 0.638
H 2.596 0.585 -1.079
H -2.592 -0.367 -0.855
C -0.596 -2.112 -1.448
C 0.779 0.584 0.938
H 2.619 2.356 -1.114
H 1.564 0.546 1.704
H 1.589 -1.096 -0.169
H -0.420 2.000 2.000
C -0.536 1.005 1.573
H -2.616 1.237 1.059
C 2.439 1.489 -0.484
H 3.154 1.493 0.344
C 0.648 -0.791 0.287
H -1.498 1.744 -0.197
H -1.405 -2.139 -2.178
F -0.819 -3.117 -0.554
H -0.755 0.315 2.393
H 0.422 -1.522 1.066
C -0.472 -0.785 -0.748
O 1.116 1.590 -0.008
F 0.560 -2.421 -2.100
C -1.798 -0.383 -0.105
C -1.679 0.983 0.563
H -0.227 -0.056 -1.527
SMILES: CO[C@H]1CCC[C@H](C(F)F)C1